Relaxed molecules: computed positions (Å); atoms in no particular order

{"atoms": ["H", "H", "H", "C", "H", "C", "H", "N", "H", "C", "H", "H", "C", "H", "H", "H", "H", "C", "H", "C", "H", "C", "C", "H", "C", "H", "H", "C"],
 "positions": [[-2.112, -1.055, 2.225], [-1.834, 2.347, -0.351], [-0.749, 1.48, -1.424], [1.61, 0.743, 0.405], [2.574, -1.282, -1.285], [1.816, -3.171, -0.83], [0.403, 3.516, -0.853], [-2.139, -1.355, 1.259], [-0.4, -1.818, -0.723], [-0.875, 0.634, 0.549], [-3.002, 0.472, 0.535], [0.507, -0.84, 1.267], [-0.872, 1.832, -0.396], [-2.209, -0.548, -0.654], [2.579, 0.292, 0.584], [-0.879, 1.03, 1.574], [0.226, -0.501, -1.728], [0.415, -1.102, -0.833], [2.763, -3.674, -0.958], [0.42, -0.179, 0.401], [-0.014, 3.38, 0.835], [1.54, 2.063, 0.217], [-2.142, -0.191, 0.376], [0.962, -3.776, -0.551], [0.256, 2.794, -0.049], [-2.991, -1.888, 1.147], [2.448, 2.653, 0.264], [1.697, -1.856, -1.006]]}

SMILES: C=CC[C@H]1C=CCC[C@H]1CN

---

{"atoms": ["H", "H", "H", "C", "C", "N", "H", "C", "Si", "H", "C", "H", "O", "C", "C", "H", "H", "C", "O", "H", "H", "H", "H", "H", "H", "H"],
 "positions": [[2.921, -2.189, -1.873], [-0.702, 3.623, 2.703], [-0.078, -0.57, -3.249], [0.4, -2.59, 0.184], [-1.449, 1.758, 2.005], [1.364, 1.064, 0.367], [3.216, -1.017, -0.577], [0.402, 0.415, -0.17], [0.812, -1.23, -1.024], [-1.68, 0.06, 0.212], [-1.041, 0.873, -0.132], [-0.06, -2.322, -3.064], [-1.499, 0.646, 2.456], [2.616, -1.226, -1.463], [-1.611, 3.029, 2.781], [2.836, -0.455, -2.201], [-1.811, 2.793, 3.819], [-0.264, -1.384, -2.546], [-1.237, 2.022, 0.693], [-1.354, 1.173, -1.132], [-1.325, -1.375, -2.292], [0.562, -3.572, -0.264], [-2.425, 3.615, 2.362], [1.029, -2.515, 1.072], [-0.639, -2.537, 0.509], [1.015, 1.913, 0.822]]}

SMILES: CC(=O)OCC(=N)[Si](C)(C)C

---

{"atoms": ["O", "Cl", "H", "H", "H", "H", "O", "H", "O", "H", "C", "C", "C", "C", "C", "C", "H", "H", "H"],
 "positions": [[2.468, 1.345, -1.804], [3.517, -1.295, -2.15], [-1.669, -0.633, 2.539], [2.147, -1.405, -0.238], [-3.072, 0.411, 2.304], [1.217, -1.543, -1.719], [-2.949, -1.104, 0.981], [3.185, 0.853, -2.229], [-0.208, -1.12, 0.286], [-2.064, 1.305, 0.209], [-1.447, 0.807, 0.962], [-2.293, -0.145, 1.785], [1.678, 0.48, -1.161], [2.014, -0.992, -1.231], [-0.314, 0.104, 0.245], [0.612, 0.955, -0.483], [-2.248, -1.641, 0.599], [-1.025, 1.594, 1.592], [0.448, 2.024, -0.487]]}

SMILES: O=C(/C=C(/O)CCl)CCO

---

{"atoms": ["C", "F", "C", "H", "C", "F", "H", "C", "C", "H", "F", "H", "C", "C", "H"],
 "positions": [[-3.121, -1.093, 0.579], [1.197, 1.056, 1.478], [-0.913, 0.005, -0.361], [-1.74, 1.908, -0.721], [0.235, -0.919, -0.453], [2.343, 1.492, -0.293], [2.245, -1.466, -0.242], [-2.125, -0.568, 0.144], [1.499, -0.703, -0.082], [-4.004, -1.54, 0.961], [3.166, 0.225, 1.239], [0.042, 1.693, -1.191], [2.035, 0.524, 0.588], [-0.865, 1.278, -0.781], [0.006, -1.895, -0.864]]}

SMILES: C#CC(=C)/C=C\C(F)(F)F

---

{"atoms": ["C", "O", "H", "H", "H", "S", "C", "C", "H", "C", "H", "H", "H", "H", "Cl", "C", "C", "C", "H"],
 "positions": [[-2.266, -0.722, 0.169], [1.841, -1.963, -1.288], [-3.578, -0.333, 1.822], [1.853, 2.671, -1.828], [2.753, 2.331, -0.25], [0.186, -0.333, 1.304], [-0.955, -0.976, 0.137], [2.038, -1.512, -0.187], [-0.55, -1.662, -0.598], [2.042, 2.006, -0.998], [-2.906, -1.219, -0.548], [2.462, -2.131, 0.621], [0.719, 0.515, -1.66], [-2.209, 0.789, 1.687], [-3.987, 1.347, 0.248], [1.424, 0.832, -0.902], [-2.93, 0.198, 1.13], [1.656, -0.111, 0.227], [2.408, 0.273, 0.917]]}

SMILES: C=C[C@H](C=O)S/C=C\CCl

---

{"atoms": ["C", "O", "H", "C", "C", "N", "H", "H", "C", "H", "H", "C", "C", "C", "C", "C", "H", "C", "H", "H", "C", "H", "C", "H", "H", "H", "H"],
 "positions": [[-0.467, -0.465, 1.764], [-0.121, -2.862, -0.884], [-0.348, -1.455, -3.071], [1.689, 1.032, -2.951], [2.259, 2.363, -3.147], [0.917, -0.959, -0.213], [0.688, 0.867, 2.983], [-3.852, -0.439, 1.54], [-2.859, -0.149, 1.853], [-1.877, -1.651, 0.667], [3.345, 2.33, -3.101], [-1.754, -0.83, 1.363], [-1.416, 1.266, 3.161], [-0.307, 0.583, 2.664], [1.215, -0.069, -2.813], [-2.693, 0.902, 2.754], [1.904, 3.051, -2.381], [0.434, -1.808, -1.144], [1.632, -0.891, 1.734], [1.97, 2.762, -4.117], [0.729, -1.196, 1.207], [-3.555, 1.428, 3.137], [0.632, -1.39, -2.6], [1.25, -2.161, -3.06], [-1.28, 2.078, 3.861], [0.606, -2.271, 1.325], [1.257, -0.066, -0.528]]}

SMILES: CC#CCC(=O)NCc1ccccc1